Computed geometry (isolated molecules, Å, at the energy minimum):

30
C13H16S
C 2.34 -2.34 0.67
H -0.69 0.45 1.62
H 2.26 -2.00 2.80
C 1.01 -1.74 0.21
H -2.04 1.61 -2.98
H 0.15 0.54 -2.57
H -4.29 2.14 -2.18
H 3.22 0.45 2.56
C -3.94 2.31 -1.16
H -0.68 -2.01 -1.44
C -0.51 0.75 -1.74
H 3.07 -2.22 -0.13
H 1.77 -0.25 -1.13
H 1.96 1.54 0.84
H -3.86 3.39 -1.02
C -1.75 1.36 -1.97
C 2.70 -0.15 1.83
C 2.00 0.46 0.87
C 1.21 -0.27 -0.19
H 0.29 -1.79 1.03
C -2.62 1.64 -0.92
H -2.88 1.51 1.21
C -0.12 0.42 -0.45
H -4.70 1.94 -0.48
C -2.22 1.30 0.37
C 2.82 -1.64 1.93
S 0.39 -2.76 -1.16
H 3.86 -1.91 2.13
C -0.99 0.70 0.61
H 2.22 -3.41 0.84
SMILES: Cc1ccc([C@H]2C=CCC[C@@H]2S)cc1

20
C5H12NOP
C -0.11 0.41 -0.69
H -2.34 -2.11 -0.81
H 0.94 -2.02 -1.40
H 0.70 0.19 3.00
C -0.04 -1.79 -1.83
H 0.81 2.68 0.77
H -0.61 1.02 2.12
H -0.49 -0.74 2.08
C 1.68 2.02 0.69
N -0.75 -0.85 -0.99
O -2.62 -0.39 0.22
P 1.18 0.25 0.63
C 0.08 0.18 2.10
H -0.61 -2.71 -1.91
H 2.32 2.18 1.55
H 0.37 0.79 -1.60
H 2.24 2.28 -0.20
H -0.88 1.12 -0.39
H 0.11 -1.38 -2.83
C -1.97 -1.13 -0.50
SMILES: CN(C=O)CP(C)C

34
C14H18F2
H 0.28 4.52 0.34
H -2.68 4.54 2.56
H -0.16 -3.39 -0.28
C -0.32 -0.82 -1.35
C 0.43 2.41 0.02
H -1.27 -1.11 -0.89
C 0.38 -2.06 -1.89
H 1.84 -2.98 1.11
C -0.15 1.15 0.21
C -2.09 4.74 1.67
H 2.56 -2.01 -0.16
H 2.42 -3.96 -1.80
C 0.91 -1.06 0.82
H 1.46 0.22 -0.80
C 0.53 -0.09 -0.30
H -0.56 -0.13 -2.17
F 1.77 -5.09 -0.30
H 1.37 2.49 -0.50
C -0.19 3.56 0.50
H -0.25 -2.57 -2.61
C -1.36 1.08 0.90
H -2.77 5.13 0.91
C -1.98 2.23 1.38
C -1.41 3.49 1.18
H -0.00 -1.35 1.36
C 1.48 -4.21 -1.30
H 1.54 -0.55 1.55
H -1.37 5.52 1.91
C 0.75 -3.01 -0.75
H 1.30 -1.76 -2.41
F 0.70 -4.88 -2.19
H -2.91 2.15 1.91
C 1.61 -2.30 0.29
H -1.83 0.12 1.07
SMILES: Cc1ccc([C@@H]2CC[C@@H](C(F)F)CC2)cc1

39
C12H17F2N3O4S
H 1.48 1.26 0.64
H -0.08 -3.05 2.07
O -0.57 -1.84 -0.69
H -1.11 -4.13 -1.89
C -0.40 -4.22 -1.06
N -1.78 2.45 -1.01
H -0.52 -5.20 -0.60
O -1.56 -1.12 1.99
C 0.66 -1.27 -0.41
H -3.36 -0.03 0.11
H 2.43 -0.44 -1.31
C 1.28 -1.94 0.78
O -0.25 0.79 2.87
H 2.35 -2.03 0.87
C -2.66 0.76 -0.09
H -1.70 3.19 -1.69
C -1.44 1.00 0.58
N 0.35 2.74 0.14
H 0.81 2.85 -1.89
O 1.82 0.41 0.99
C 0.39 -3.13 1.10
H 0.07 2.96 2.21
C 1.44 -0.79 -1.59
H 0.61 -4.14 -1.46
C -0.65 -3.13 -0.04
C 0.82 3.49 -1.02
C 0.80 -0.52 0.89
H 0.99 -4.03 1.07
F 0.79 0.24 -2.21
H 1.40 3.90 1.52
S -0.69 -0.01 1.77
H 0.21 4.38 -1.21
N -2.87 1.64 -1.05
F 1.57 -1.78 -2.51
C 0.38 3.56 1.37
C -0.89 2.11 -0.06
H 1.84 3.82 -0.83
H -0.28 4.44 1.27
H -1.67 -3.19 0.36
SMILES: C[C@H]1C[C@H]2[C@@](C(F)F)(O1)[C@@]2(O)S(=O)(=O)c1cn[nH]c1N(C)C

39
C12H17F2N3O4S
H 3.37 -0.46 2.93
O -2.21 0.59 -0.97
O -0.79 3.10 -0.85
C -0.22 -0.04 -2.38
H 3.84 1.46 1.60
H 2.53 2.52 1.09
F 0.65 -1.70 0.89
H 1.71 -0.95 3.24
H -2.96 -2.94 -3.81
H 1.72 -0.43 -0.21
C -2.78 -2.69 -2.76
C 2.88 1.89 1.89
S -0.04 1.96 -0.43
O -1.18 -1.84 -1.20
H -3.54 -1.97 -2.45
C -1.49 1.88 1.94
H -0.64 -2.83 -2.92
H 3.03 2.48 2.80
H -2.11 -0.21 -3.41
N -1.43 1.44 3.17
C -0.84 0.53 -1.13
C 2.38 -0.10 3.18
H -2.48 -0.29 -0.68
C 1.01 -1.24 -0.34
H 0.15 0.65 4.19
H -0.73 -0.90 -4.30
N 1.94 0.79 2.12
O 1.35 1.84 -0.76
C -0.21 -0.84 -1.11
C -1.40 -2.11 -2.61
C -0.25 1.75 1.26
H 2.44 0.40 4.16
C -1.17 -0.77 -3.31
C 0.61 1.17 2.20
H -2.89 -3.59 -2.17
H -2.41 2.28 1.53
N -0.14 1.02 3.31
F 1.62 -2.27 -0.98
H 0.69 0.42 -2.74
SMILES: C[C@H]1C[C@@H]2[C@](C(F)F)(O1)[C@@]2(O)S(=O)(=O)c1cn[nH]c1N(C)C

21
C5H11NO2S2
H 1.82 -2.17 0.66
H -2.69 1.03 1.97
H -2.27 0.10 -0.48
C 1.56 0.12 -1.45
H -1.41 1.94 2.81
O 0.51 1.81 0.77
C 1.67 -2.10 -0.42
H 1.17 -3.01 -0.74
O -1.67 2.81 0.10
H 0.89 0.92 -1.74
H 2.32 0.55 -0.81
C -1.21 0.35 -0.56
C -1.62 1.15 2.10
C -0.39 -0.88 -0.27
N 0.86 -0.94 -0.74
S -0.91 1.69 0.59
H 2.63 -2.00 -0.93
S -1.08 -2.09 0.64
H -1.16 0.22 2.40
H -1.03 0.80 -1.54
H 2.02 -0.30 -2.34
SMILES: CN(C)C(=S)CS(C)(=O)=O